## Bonds broken and formed, calculated (gas phase, 298.15 K, bond dissociation enthalpies in kJ/mol, ±2 kJ/mol)

NCC1CCCC(CN)O1 + CCl → C + NCC1CCCC(Cl)(CN)O1: ΔH -49.9 kJ/mol
  broken: H-C in NCC1CCCC(CN)O1 405.0, C-Cl in CCl 349.7
  formed: H-C in C 438.0, C-Cl in NCC1CCCC(Cl)(CN)O1 366.6

C(#CCC1CC1)CCc1ccccc1 + F → Fc1ccccc1 + CCC#CCC1CC1: ΔH 50.5 kJ/mol
  broken: C-C in C(#CCC1CC1)CCc1ccccc1 437.9, F-H in F 570.3
  formed: C-F in Fc1ccccc1 529.5, C-H in CCC#CCC1CC1 428.2